**Calculated conformers (isolated molecules, atoms numbered as in the SMILES, hydrogens last, machine-learned potential, ±0.1 kcal/mol)**

N[C@H](Br)C(=O)NCCl

conformer,shape,relative energy (kcal/mol)
1,H9-N1-C2-Br3 -53°; N1-C2-C4-O5 23°; C2-C4-N6-C7 178°; C4-N6-C7-Cl8 -96°,0.00
2,H9-N1-C2-Br3 -56°; N1-C2-C4-O5 22°; C2-C4-N6-C7 6°; C4-N6-C7-Cl8 78°,0.86
3,H9-N1-C2-Br3 51°; N1-C2-C4-O5 159°; C2-C4-N6-C7 176°; C4-N6-C7-Cl8 -92°,1.91
4,H9-N1-C2-Br3 -55°; N1-C2-C4-O5 -148°; C2-C4-N6-C7 -174°; C4-N6-C7-Cl8 91°,3.45
5,H9-N1-C2-Br3 77°; N1-C2-C4-O5 25°; C2-C4-N6-C7 -5°; C4-N6-C7-Cl8 -173°,5.46

CN(C)c1c(S)cc(C(=O)O)c([Si](C)(C)C)c1O

conformer,shape,relative energy (kcal/mol)
1,C1-N2-C4-C5 65°; C4-C5-S6-H25 176°; C7-C8-C9-O10 -144°; C8-C9-O11-H27 -176°; C8-C12-Si13-C14 149°,0.00
2,C1-N2-C4-C5 77°; C4-C5-S6-H25 -26°; C7-C8-C9-O10 -43°; C8-C9-O11-H27 -179°; C8-C12-Si13-C14 -29°,3.12

CCc1cccc(C#Cc2ncnc(C(F)(F)F)n2)c1

conformer,shape,relative energy (kcal/mol)
1,C1-C2-C3-C4 -87°; N13-C14-C15-F16 -78°,0.00
2,C1-C2-C3-C4 -89°; N13-C14-C15-F16 -90°,0.03
3,C1-C2-C3-C4 -91°; N13-C14-C15-F16 -103°,0.03
4,C1-C2-C3-C4 86°; N13-C14-C15-F16 -92°,0.03
5,C1-C2-C3-C4 20°; N13-C14-C15-F16 39°,0.89

COCCCCCCc1ccccc1

conformer,shape,relative energy (kcal/mol)
1,C1-O2-C3-C4 180°; O2-C3-C4-C5 -65°; C3-C4-C5-C6 178°; C4-C5-C6-C7 -59°; C5-C6-C7-C8 -57°,0.00
2,C1-O2-C3-C4 178°; O2-C3-C4-C5 175°; C3-C4-C5-C6 64°; C4-C5-C6-C7 175°; C5-C6-C7-C8 64°,0.14
3,C1-O2-C3-C4 -180°; O2-C3-C4-C5 -57°; C3-C4-C5-C6 -56°; C4-C5-C6-C7 -60°; C5-C6-C7-C8 -177°,0.14
4,C1-O2-C3-C4 -179°; O2-C3-C4-C5 179°; C3-C4-C5-C6 177°; C4-C5-C6-C7 65°; C5-C6-C7-C8 175°,0.18
5,C1-O2-C3-C4 178°; O2-C3-C4-C5 -64°; C3-C4-C5-C6 179°; C4-C5-C6-C7 179°; C5-C6-C7-C8 179°,0.52

CP(C)N1CCCSC[C@H](Oc2nc(Br)n[nH]2)C1

conformer,shape,relative energy (kcal/mol)
1,C1-P2-N4-C5 148°; C9-C10-O11-C12 -59°; C10-O11-C12-N13 -1°,0.00
2,C1-P2-N4-C5 117°; C9-C10-O11-C12 156°; C10-O11-C12-N13 -1°,0.03
3,C1-P2-N4-C5 -54°; C9-C10-O11-C12 155°; C10-O11-C12-N13 0°,1.42
4,C1-P2-N4-C5 -52°; C9-C10-O11-C12 159°; C10-O11-C12-N13 180°,1.62
5,C1-P2-N4-C5 110°; C9-C10-O11-C12 -60°; C10-O11-C12-N13 -2°,2.32

COC(=O)c1[nH]nc(N(C=O)c2nnno2)c1Cl

conformer,shape,relative energy (kcal/mol)
1,C1-O2-C3-O4 0°; O2-C3-C5-N6 179°; N7-C8-N9-C10 -104°; C8-N9-C10-O11 1°; C8-N9-C12-N13 -176°,0.00
2,C1-O2-C3-O4 0°; O2-C3-C5-N6 -179°; N7-C8-N9-C10 -90°; C8-N9-C10-O11 1°; C8-N9-C12-N13 0°,0.66
3,C1-O2-C3-O4 0°; O2-C3-C5-N6 -1°; N7-C8-N9-C10 -99°; C8-N9-C10-O11 2°; C8-N9-C12-N13 -179°,1.24